**Calculated bonds broken and formed (isolated molecules, 298.15 K, bond dissociation enthalpies in kcal/mol, machine-learned potential, ±0.4 kcal/mol)**

CC(=O)OC=N + OO (hydrogen peroxide) → CC(=O)OC=NO + O (water): ΔH -34.6 kcal/mol
  broken: N-H in CC(=O)OC=N 98.0, O-O in OO (hydrogen peroxide) 50.1
  formed: N-O in CC(=O)OC=NO 64.1, H-O in O (water) 118.6

CC=N + BrBr (bromine) → N=CCBr + Br (hydrogen bromide): ΔH -9.3 kcal/mol
  broken: C-H in CC=N 91.2, Br-Br in BrBr (bromine) 46.0
  formed: C-Br in N=CCBr 59.3, H-Br in Br (hydrogen bromide) 87.2

COC(=O)C=N + O (water) → N=CC(=O)O + CO (methanol): ΔH 5.1 kcal/mol
  broken: C-O in COC(=O)C=N 102.1, O-H in O (water) 118.6
  formed: C-O in N=CC(=O)O 110.9, O-H in CO (methanol) 104.7